# Conformers of CC(=O)c1cc(Nc2ccccc2)cc(C(N)=O)c1OC(C)C (computed, gas phase, atoms numbered as in the SMILES, hydrogens last, ±0.1 kcal/mol)

conformer	shape	energy above the lowest (kcal/mol)
1	C1-C2-C4-C5 -144°; C5-C6-N7-C8 -19°; C6-N7-C8-C9 -29°; C14-C15-C16-N17 160°; C15-C16-N17-H35 3°	0.00
2	C1-C2-C4-C5 147°; C5-C6-N7-C8 165°; C6-N7-C8-C9 -31°; C14-C15-C16-N17 -156°; C15-C16-N17-H35 -5°	0.19
3	C1-C2-C4-C5 -131°; C5-C6-N7-C8 36°; C6-N7-C8-C9 -165°; C14-C15-C16-N17 166°; C15-C16-N17-H35 5°	0.28
4	C1-C2-C4-C5 -141°; C5-C6-N7-C8 179°; C6-N7-C8-C9 -48°; C14-C15-C16-N17 165°; C15-C16-N17-H35 7°	0.31